Bond lengths and angles of C=Cc1cc(CC)c(C)c(C(C)(C)C)c1 (computed, isolated molecules, atoms numbered as in the SMILES, hydrogens last)

bond: length (Å)
C1=C2: 1.337
C2-C3: 1.468
C3:C4: 1.391
C4:C5: 1.387
C5-C6: 1.510
C6-C7: 1.529
C5:C8: 1.410
C8-C9: 1.511
C8:C10: 1.413
C10-C11: 1.538
C11-C12: 1.537
C11-C13: 1.533
C11-C14: 1.536
C10:C15: 1.398
C15:C3: 1.393
C1-H16: 1.081
C1-H17: 1.080
C2-H18: 1.085
C4-H19: 1.083
C6-H20: 1.089
C6-H21: 1.091
C7-H22: 1.089
C7-H23: 1.090
C7-H24: 1.090
C9-H25: 1.088
C9-H26: 1.092
C9-H27: 1.080
C12-H28: 1.092
C12-H29: 1.090
C12-H30: 1.086
C13-H31: 1.090
C13-H32: 1.090
C13-H33: 1.090
C14-H34: 1.085
C14-H35: 1.091
C14-H36: 1.091
C15-H37: 1.079

angle: value (degrees)
C1-C2-C3: 126.7
C2-C3-C4: 123.4
C2-C3-C15: 118.9
C4-C3-C15: 117.8
C3-C4-C5: 121.0
C4-C5-C6: 117.5
C4-C5-C8: 120.8
C6-C5-C8: 121.7
C5-C6-C7: 112.2
C5-C8-C9: 116.5
C5-C8-C10: 119.2
C9-C8-C10: 124.3
C8-C10-C11: 123.5
C8-C10-C15: 117.8